Calculated conformers of CNC(NC)c1nonc1C=O (isolated molecules, atoms numbered as in the SMILES, hydrogens last, from a machine-learned potential, ±0.4 kJ/mol)

conformer: shape | relative energy (kJ/mol)
- 1: C1-N2-C3-N4 178°; N2-C3-N4-C5 -66°; N2-C3-C6-N7 131°; N9-C10-C11-O12 -170°; hydrogen bond N2-H···O12 2.14 Å | 0.0
- 2: C1-N2-C3-N4 69°; N2-C3-N4-C5 73°; N2-C3-C6-N7 124°; N9-C10-C11-O12 178°; hydrogen bond N2-H···O12 2.25 Å | 0.7
- 3: C1-N2-C3-N4 161°; N2-C3-N4-C5 -73°; N2-C3-C6-N7 107°; N9-C10-C11-O12 172°; hydrogen bond N4-H···O12 2.11 Å | 1.6
- 4: C1-N2-C3-N4 70°; N2-C3-N4-C5 -170°; N2-C3-C6-N7 -108°; N9-C10-C11-O12 175° | 2.0
- 5: C1-N2-C3-N4 48°; N2-C3-N4-C5 57°; N2-C3-C6-N7 97°; N9-C10-C11-O12 173° | 2.7